**Bond strengths (computed, isolated molecules, 298.15 K, some bonds left out, from a machine-learned potential, ±1.8 kJ/mol)**

**CC(Br)=CCN**

bond: radicals formed | bond dissociation enthalpy (kJ/mol)
C-C: methyl radical ([CH3]) + NCC=[C]Br | 421.2
C-Br: C[C]=CCN + bromine atom ([Br]) | 332.9
C-C: [CH]=C(C)Br + [CH2]N | 386.8
C-N: [CH2]C=C(C)Br + amino radical ([NH2]) | 291.1
C-H: [CH2]C(Br)=CCN + hydrogen atom ([H]) | 371.4
C-H: CC(Br)=[C]CN + hydrogen atom ([H]) | 444.5
C-H: CC(Br)=C[CH]N + hydrogen atom ([H]) | 323.9
N-H: CC(Br)=CC[NH] + hydrogen atom ([H]) | 417.0

**CC(C#N)=CC(F)(F)F**

C-C: methyl radical ([CH3]) + N#C[C]=CC(F)(F)F | 413.5
C-C: C[C]=CC(F)(F)F + [C]#N | 526.7
C-C: [CH]=C(C)C#N + F[C](F)F | 449.1
C-F: CC(C#N)=C[C](F)F + fluorine atom ([F]) | 460.4
C-H: [CH2]C(C#N)=CC(F)(F)F + hydrogen atom ([H]) | 372.8
C-H: CC(=[C]C(F)(F)F)C#N + hydrogen atom ([H]) | 482.0

**CC(C)=CCO**

C-C: methyl radical ([CH3]) + C[C]=CCO | 410.1
C-C: [CH]=C(C)C + [CH2]O | 406.2
C-O: [CH2]C=C(C)C + hydroxyl radical ([OH]) | 326.5
C-H: [CH2]C(C)=CCO + hydrogen atom ([H]) | 371.0
C-H: CC(C)=[C]CO + hydrogen atom ([H]) | 457.9
C-H: CC(C)=C[CH]O + hydrogen atom ([H]) | 340.4
O-H: CC(C)=CC[O] + hydrogen atom ([H]) | 441.7

**CC(N)=CC(C)(C)C**

C-C: methyl radical ([CH3]) + CC(C)(C)C=[C]N | 402.0
C-N: C[C]=CC(C)(C)C + amino radical ([NH2]) | 408.0
C-C: [CH]=C(C)N + tert-butyl radical (C[C](C)C) | 404.2
C-C: C[C](C)C=C(C)N + methyl radical ([CH3]) | 300.2
C-H: [CH2]C(N)=CC(C)(C)C + hydrogen atom ([H]) | 372.7
N-H: CC([NH])=CC(C)(C)C + hydrogen atom ([H]) | 360.8
C-H: CC(N)=[C]C(C)(C)C + hydrogen atom ([H]) | 460.3
C-H: [CH2]C(C)(C)C=C(C)N + hydrogen atom ([H]) | 417.2

**CC(O)=CC(C)C**

C-C: methyl radical ([CH3]) + CC(C)C=[C]O | 428.6
C-O: C[C]=CC(C)C + hydroxyl radical ([OH]) | 454.6
C-C: [CH]=C(C)O + isopropyl radical (C[CH]C) | 418.5
C-C: C[CH]C=C(C)O + methyl radical ([CH3]) | 313.4
C-H: [CH2]C(O)=CC(C)C + hydrogen atom ([H]) | 372.0
O-H: CC([O])=CC(C)C + hydrogen atom ([H]) | 341.0
C-H: CC(O)=[C]C(C)C + hydrogen atom ([H]) | 462.0
C-H: C[C](C)C=C(C)O + hydrogen atom ([H]) | 356.3
C-H: [CH2]C(C)C=C(C)O + hydrogen atom ([H]) | 426.9

**CC(O)=CC1CC1**

C-C: methyl radical ([CH3]) + O[C]=CC1CC1 | 436.7
C-O: C[C]=CC1CC1 + hydroxyl radical ([OH]) | 460.5
C-C: [CH]=C(C)O + [CH]1CC1 | 471.4
C-H: [CH2]C(O)=CC1CC1 + hydrogen atom ([H]) | 374.5
O-H: CC([O])=CC1CC1 + hydrogen atom ([H]) | 333.9
C-H: CC(O)=[C]C1CC1 + hydrogen atom ([H]) | 460.1
C-H: CC(O)=C[C]1CC1 + hydrogen atom ([H]) | 392.1
C-H: CC(O)=CC1[CH]C1 + hydrogen atom ([H]) | 452.4

**CC(O)=CC=O**

C-O: C[C]=CC=O + hydroxyl radical ([OH]) | 499.0
C-C: [CH]=C(C)O + formyl radical ([CH]=O) | 457.4
C-H: [CH2]C(O)=CC=O + hydrogen atom ([H]) | 380.6
O-H: CC([O])=CC=O + hydrogen atom ([H]) | 394.5
C-H: CC(O)=[C]C=O + hydrogen atom ([H]) | 490.3
C-H: CC(O)=C[C]=O + hydrogen atom ([H]) | 391.1

**CC(O)=CCCO**

C-C: methyl radical ([CH3]) + O[C]=CCCO | 429.8
C-O: C[C]=CCCO + hydroxyl radical ([OH]) | 464.3
C-C: [CH]=C(C)O + [CH2]CO | 440.1
C-C: [CH2]C=C(C)O + [CH2]O | 306.1
C-O: [CH2]CC=C(C)O + hydroxyl radical ([OH]) | 408.6
C-H: [CH2]C(O)=CCCO + hydrogen atom ([H]) | 372.5
O-H: CC([O])=CCCO + hydrogen atom ([H]) | 348.2
C-H: CC(O)=[C]CCO + hydrogen atom ([H]) | 464.8
C-H: CC(O)=C[CH]CO + hydrogen atom ([H]) | 349.7
C-H: CC(O)=CC[CH]O + hydrogen atom ([H]) | 403.5
O-H: CC(O)=CCC[O] + hydrogen atom ([H]) | 440.9